Calculated enthalpies of homolysis of COOCC(C)=O (gas phase, 298.15 K, some bonds left out, from a machine-learned potential, ±1.8 kJ/mol)

bond: radicals formed, enthalpy of homolysis (kJ/mol)
C-O: [CH3] + CC(=O)CO[O], 287.8
O-O: C[O] + CC(=O)C[O], 159.6
C-O: CO[O] + [CH2]C(C)=O, 259.6
C-C: COOC[C]=O + [CH3], 356.4
C-H: [CH2]C(=O)COOC + [H], 401.8